## Computed reaction enthalpies from bond strengths (isolated molecules, 298.15 K, bond dissociation enthalpies in kJ/mol, from a machine-learned potential, ±2 kJ/mol)

CCc1cnccc1CO + [H][H] -> C + Cc1cnccc1CO; broken C-C in CCc1cnccc1CO 324, H-H in [H][H] 435; formed C-H in C 438, C-H in Cc1cnccc1CO 377; ΔH 759 - 815 = -56 kJ/mol

CCc1cnccc1OC + ClCl -> COc1ccncc1CCCl + Cl; broken C-H in CCc1cnccc1OC 427, Cl-Cl in ClCl 242; formed C-Cl in COc1ccncc1CCCl 359, H-Cl in Cl 431; ΔH 669 - 790 = -121 kJ/mol

CN(C)c1ccncc1C#N + Cl -> CN(C)c1cc(Cl)ncc1C#N + [H][H]; broken C-H in CN(C)c1ccncc1C#N 451, Cl-H in Cl 431; formed C-Cl in CN(C)c1cc(Cl)ncc1C#N 390, H-H in [H][H] 435; ΔH 882 - 825 = 57 kJ/mol

CN(C)c1ccncc1Cl + S -> CN(C)c1ccncc1S + Cl; broken C-Cl in CN(C)c1ccncc1Cl 386, S-H in S 380; formed C-S in CN(C)c1ccncc1S 357, Cl-H in Cl 431; ΔH 766 - 788 = -22 kJ/mol

CN(C)c1ccncc1N(C)C + ClCl -> Cl + CN(C)c1ccncc1N(C)CCl; broken H-C in CN(C)c1ccncc1N(C)C 382, Cl-Cl in ClCl 242; formed H-Cl in Cl 431, C-Cl in CN(C)c1ccncc1N(C)CCl 333; ΔH 624 - 764 = -140 kJ/mol

CN(C)c1ccncc1O + [H][H] -> O + CN(C)c1ccncc1; broken O-C in CN(C)c1ccncc1O 456, H-H in [H][H] 435; formed O-H in O 496, C-H in CN(C)c1ccncc1 468; ΔH 891 - 964 = -73 kJ/mol

CN(C)c1cnccc1C(=O)O + O -> O=C(O)c1ccncc1O + CNC; broken C-N in CN(C)c1cnccc1C(=O)O 400, O-H in O 496; formed C-O in O=C(O)c1ccncc1O 493, N-H in CNC 393; ΔH 896 - 886 = 10 kJ/mol